Calculated geometry (gas phase, Å, at the energy minimum):

**C=CO[C@H](C#CC)/C=C/C(C)=O, C10H12O2**

24
C10H12O2
C 3.01 -0.35 -0.43
H 0.02 1.74 -1.32
H 1.25 1.03 0.78
C -2.34 2.47 -2.21
H -1.25 -3.49 1.81
C -0.43 -2.97 2.32
H 4.48 -0.63 1.00
C 0.79 0.29 0.11
H -0.78 -2.67 3.30
O -3.85 1.05 -1.06
C -2.70 1.37 -1.25
H -3.25 2.83 -2.68
H 3.67 -0.54 -1.26
C -0.32 0.96 -0.64
C -1.62 0.68 -0.51
O 1.76 -0.06 -0.88
C 3.44 -0.40 0.83
H 0.39 -3.67 2.44
C 0.36 -0.86 0.90
H -1.84 3.29 -1.69
H 2.80 -0.25 1.69
H -1.65 2.10 -2.98
H -1.95 -0.10 0.17
C -0.01 -1.81 1.54

Rotational constants (GHz): 1.221, 0.492, 0.362

**C=CO[C@H](C#CC)/C=C/[SiH3], C8H12OSi**

22
C8H12OSi
H -2.66 2.99 3.18
H 1.40 -1.33 -3.87
H -0.65 -1.09 0.71
C 0.63 -0.38 -2.16
O 1.27 -0.57 1.24
H 2.58 -1.91 1.94
H 0.45 -2.86 -0.09
H 0.02 -0.27 -4.17
H -3.40 3.33 0.93
C 0.39 -0.38 -0.98
C 1.27 -2.90 0.61
H -1.14 3.90 1.55
C 1.73 -1.84 1.27
C -0.41 1.02 0.86
C 0.10 -0.33 0.46
H 1.61 0.42 -3.85
Si -2.24 2.95 1.76
H 1.75 -3.85 0.78
C -1.64 1.25 1.30
H -2.31 0.40 1.39
C 0.93 -0.39 -3.59
H 0.31 1.83 0.74

Rotational constants (GHz): 1.359, 0.553, 0.415